# Computed conformers (isolated molecules, atoms numbered as in the SMILES, hydrogens last, from a machine-learned potential, ±0.1 kcal/mol)

## CC(=O)c1cccnc1O

conformer  shape                                                                energy above the lowest (kcal/mol)
1          C1-C2-C4-C5 0°; N8-C9-O10-H17 180°; hydrogen bond O10-H···O3 1.70 Å  0.00
2          C1-C2-C4-C5 -177°; N8-C9-O10-H17 0°                                  2.88

## CC(=O)c1cccnc1S

conformer  shape                               energy above the lowest (kcal/mol)
1          C1-C2-C4-C5 1°; N8-C9-S10-H17 180°  0.00
2          C1-C2-C4-C5 165°; N8-C9-S10-H17 2°  1.09

## CC(=O)c1ncccc1C1CC1

conformer  shape                                 energy above the lowest (kcal/mol)
1          C1-C2-C4-N5 -16°; C8-C9-C10-C11 102°  0.00
2          C1-C2-C4-N5 8°; C8-C9-C10-C11 87°     0.33
3          C1-C2-C4-N5 10°; C8-C9-C10-C11 79°    0.39

## CC(=O)c1ncccc1CN

conformer  shape                                                                                       energy above the lowest (kcal/mol)
1          C1-C2-C4-N5 16°; C8-C9-C10-N11 101°; C9-C10-N11-H20 -51°; hydrogen bond N11-H···O3 2.24 Å   0.00
2          C1-C2-C4-N5 -22°; C8-C9-C10-N11 -94°; C9-C10-N11-H20 169°; hydrogen bond N11-H···O3 2.27 Å  0.40
3          C1-C2-C4-N5 -10°; C8-C9-C10-N11 7°; C9-C10-N11-H20 77°                                      0.69
4          C1-C2-C4-N5 1°; C8-C9-C10-N11 0°; C9-C10-N11-H20 -60°                                       1.91
5          C1-C2-C4-N5 -47°; C8-C9-C10-N11 117°; C9-C10-N11-H20 167°                                   2.10

## CC(=O)c1ncccc1Cc1ccccc1

conformer  shape                                                     energy above the lowest (kcal/mol)
1          C1-C2-C4-N5 0°; C8-C9-C10-C11 0°; C9-C10-C11-C12 -90°     0.00
2          C1-C2-C4-N5 -14°; C8-C9-C10-C11 12°; C9-C10-C11-C12 81°   0.07
3          C1-C2-C4-N5 22°; C8-C9-C10-C11 -105°; C9-C10-C11-C12 61°  0.08
4          C1-C2-C4-N5 20°; C8-C9-C10-C11 74°; C9-C10-C11-C12 78°    0.44
5          C1-C2-C4-N5 22°; C8-C9-C10-C11 74°; C9-C10-C11-C12 82°    0.47

## CC(C)(C)c1cccnc1C#N

conformer  shape              energy above the lowest (kcal/mol)
1          C1-C2-C5-C6 0°     0.00
2          C1-C2-C5-C6 -180°  2.84